Relaxed molecules: calculated positions (Å); atoms in no particular order

| atom | x (Å) | y (Å) | z (Å) |
| --- | --- | --- | --- |
| H1 | 0.886 | -0.649 | -0.430 |
| O2 | -0.582 | -1.826 | 0.406 |
| C3 | 0.061 | 1.681 | 0.688 |
| H4 | -3.196 | -2.190 | -1.609 |
| C5 | 1.462 | -1.431 | 1.471 |
| C6 | 0.916 | 2.115 | -0.462 |
| H7 | -1.315 | -0.701 | -1.172 |
| H8 | 2.291 | -0.738 | 1.591 |
| H9 | -0.441 | 2.485 | 1.218 |
| H10 | 1.004 | -1.598 | 2.451 |
| H11 | 1.422 | 1.265 | -0.917 |
| H12 | -0.661 | 2.217 | -1.945 |
| C13 | 0.428 | -0.817 | 0.548 |
| H14 | 1.237 | -3.187 | 0.730 |
| H15 | -0.815 | 0.277 | 1.965 |
| C16 | -0.158 | 0.435 | 1.117 |
| H17 | 0.742 | 3.219 | -2.321 |
| C18 | -1.488 | -1.594 | -0.583 |
| H19 | 1.702 | 2.774 | -0.083 |
| C20 | -2.512 | -2.410 | -0.807 |
| O21 | 1.988 | -2.626 | 0.938 |
| C22 | 0.103 | 2.863 | -1.515 |
| H23 | -2.675 | -3.290 | -0.202 |
| H24 | -0.400 | 3.725 | -1.077 |

Bonds of each atom but hydrogen, with their lengths:
O2: C13 1.435, C18 1.361
C3: C6 1.497, H9 1.086, C16 1.336
C5: H8 1.087, H10 1.095, C13 1.516, O21 1.410
C6: C3 1.497, H11 1.089, H19 1.093, C22 1.526
C13: H1 1.093, O2 1.435, C5 1.516, C16 1.495
C16: C3 1.336, C13 1.495, H15 1.084
C18: O2 1.361, H7 1.084, C20 1.328
C20: H4 1.077, C18 1.328, H23 1.080
O21: C5 1.410, H14 0.960
C22: C6 1.526, H12 1.089, H17 1.088, H24 1.090

Double bonds: C3=C16, C18=C20

C13 [C@@H]: H1, C16, C5 clockwise seen from O2
C16=C3 Z: C13 and C6 on the same side

SMILES: C=CO[C@@H](/C=C\CC)CO

Atoms in the order of the SMILES: C20, C18, O2, C13, C16, C3, C6, C22, C5, O21

---

| atom | x (Å) | y (Å) | z (Å) |
| --- | --- | --- | --- |
| H1 | 2.919 | 1.135 | 1.015 |
| O2 | 1.702 | 0.152 | -0.434 |
| C3 | -1.104 | -0.933 | 0.218 |
| H4 | -1.779 | -0.446 | -0.494 |
| H5 | -1.548 | -3.338 | -0.717 |
| H6 | 1.321 | -0.698 | -0.699 |
| O7 | 0.626 | 3.244 | 1.290 |
| H8 | 0.330 | -0.381 | 1.722 |
| H9 | -1.490 | -2.174 | -2.063 |
| O10 | -0.207 | -1.779 | -0.484 |
| N11 | -0.835 | 2.009 | -1.836 |
| B12 | 1.297 | 2.121 | 0.941 |
| H13 | -0.145 | -3.310 | -1.807 |
| C14 | -0.166 | 1.518 | -1.030 |
| C15 | -0.894 | -2.699 | -1.314 |
| H16 | -0.218 | 3.351 | 0.850 |
| C17 | 0.632 | 0.940 | 0.070 |
| C18 | -0.298 | 0.104 | 0.973 |
| H19 | -1.708 | -1.525 | 0.912 |
| H20 | -0.994 | 0.764 | 1.496 |
| O21 | 2.553 | 1.943 | 1.391 |

Bonds of each atom but hydrogen, with their lengths:
O2: H6 0.968, C17 1.421
C3: H4 1.095, O10 1.419, C18 1.515, H19 1.094
O7: B12 1.354, H16 0.958
O10: C3 1.419, C15 1.417
N11: C14 1.157
B12: O7 1.354, C17 1.611, O21 1.346
C14: N11 1.157, C17 1.477
C15: H5 1.092, H9 1.092, O10 1.417, H13 1.085
C17: O2 1.421, B12 1.611, C14 1.477, C18 1.542
C18: C3 1.515, H8 1.091, C17 1.542, H20 1.092
O21: H1 0.963, B12 1.346

Triple bond: N11#C14

SMILES: COCC[C@@](O)(C#N)B(O)O

Atoms in the order of the SMILES: C15, O10, C3, C18, C17, O2, C14, N11, B12, O21, O7

---

| atom | x (Å) | y (Å) | z (Å) |
| --- | --- | --- | --- |
| C1 | 1.139 | -1.939 | 1.337 |
| H2 | -0.095 | 2.196 | -0.856 |
| H3 | 2.653 | -0.040 | -3.869 |
| H4 | 1.431 | -0.514 | -2.652 |
| H5 | 1.377 | -1.925 | 0.280 |
| H6 | 0.000 | 2.545 | 1.705 |
| H7 | -0.155 | -1.305 | 2.866 |
| H8 | 3.176 | -0.484 | -2.221 |
| C9 | 0.217 | 1.575 | 1.260 |
| H10 | -2.632 | -1.067 | 2.023 |
| C11 | 2.388 | -0.023 | -2.815 |
| C12 | -3.250 | -0.354 | 0.080 |
| O13 | 0.982 | 2.201 | -3.008 |
| H14 | 2.592 | 0.943 | -0.044 |
| H15 | -3.357 | 0.682 | 0.393 |
| H16 | -2.219 | -2.147 | 0.699 |
| H17 | -0.516 | -0.537 | -0.093 |
| H18 | 1.029 | 1.109 | 1.825 |
| H19 | -2.894 | -0.358 | -0.951 |
| C20 | 0.623 | 1.754 | -0.172 |
| H21 | -4.233 | -0.823 | 0.096 |
| S22 | 2.212 | 1.707 | -2.349 |
| C23 | -0.878 | -0.519 | 0.943 |
| C24 | -2.282 | -1.097 | 0.989 |
| C25 | 1.809 | 1.386 | -0.648 |
| O26 | -0.982 | 0.833 | 1.387 |
| C27 | 0.073 | -1.292 | 1.806 |
| H28 | 1.789 | -2.505 | 1.987 |

Bonds of each atom but hydrogen, with their lengths:
C1: H5 1.084, C27 1.332, H28 1.080
C9: H6 1.089, H18 1.093, C20 1.499, O26 1.416
C11: H3 1.087, H4 1.088, H8 1.089, S22 1.800
C12: H15 1.088, H19 1.091, H21 1.089, C24 1.522
O13: S22 1.480
C20: H2 1.086, C9 1.499, C25 1.330
S22: C11 1.800, O13 1.480, C25 1.777
C23: H17 1.098, C24 1.519, O26 1.427, C27 1.499
C24: H10 1.092, C12 1.522, H16 1.091, C23 1.519
C25: H14 1.084, C20 1.330, S22 1.777
O26: C9 1.416, C23 1.427
C27: C1 1.332, H7 1.084, C23 1.499

Double bonds: C1=C27, O13=S22, C20=C25

C23 [C@@H]: H17, C24, O26 clockwise seen from C27
C20=C25 E: C9 and S22 on opposite sides

SMILES: C=C[C@@H](CC)OC/C=C/[S@@](C)=O

Atoms in the order of the SMILES: C1, C27, C23, C24, C12, O26, C9, C20, C25, S22, C11, O13